# Proton affinities, calculated (isolated molecules, 298.15 K, from a machine-learned potential, ±0.018 eV)

## NC(Cl)C(=O)O

ion formed	atom	proton affinity (eV)
[NH3+]C(Cl)C(=O)O	N	8.709
NC(Cl)C(O)=[OH+]	O	8.247

## NC(F)C(=O)O

ion formed	atom	proton affinity (eV)
[NH3+]C(F)C(=O)O	N	8.596
NC(F)C(O)=[OH+]	O	8.153

## NC(N)C(=O)O

ion formed	atom	proton affinity (eV)
NC([NH3+])C(=O)O	N	9.315

## NC(S)C(=O)O

ion formed	atom	proton affinity (eV)
[NH3+]C(S)C(=O)O	N	9.069
NC(S)C(O)=[OH+]	O	8.539

## NNC(F)C(=O)O

ion formed	atom	proton affinity (eV)
[NH3+]NC(F)C(=O)O	N	8.930
N[NH2+]C(F)C(=O)O	N	8.686

## O=C(O)C(NF)C(F)F

ion formed	atom	proton affinity (eV)
O=C(O)C([NH2+]F)C(F)F	N	8.329
OC(=[OH+])C(NF)C(F)F	O	8.015
O=C([OH2+])C(NF)C(F)F	O	7.150